Computed proton affinities (isolated molecules, 298.15 K, machine-learned potential, ±0.02 eV):

ON1CCN(C(F)(F)F)CC1

| ion formed | atom | proton affinity (eV) |
| --- | --- | --- |
| O[NH+]1CCN(C(F)(F)F)CC1 | N | 9.071 |
| ON1CC[NH+](C(F)(F)F)CC1 | N | 8.868 |

ON1CCN(Cc2ccccc2)CC1

| ion formed | atom | proton affinity (eV) |
| --- | --- | --- |
| ON1CC[NH+](Cc2ccccc2)CC1 | N | 10.064 |
| O[NH+]1CCN(Cc2ccccc2)CC1 | N | 9.564 |